Heats of reaction, calculated (isolated molecules, 298.15 K, machine-learned potential, ±0.02 eV)

reaction	ΔH (eV)	Gibbs energy of reaction (eV)
NCC=C=CC=O + 1,3-butadiene, C=CC=C -> NCC=C1CC=CCC1C=O	-2.020	-1.380
NCC=C=CC=O + methane, C -> CC=C=CC=O + methylamine, CN	0.198	0.114
NCC=C=CCCl + methane, C -> C=C=CCCl + ethylamine, CCN	0.217	0.139
NCC=C=CCCl + water, O -> NCC(O)C=CCCl	-1.005	-0.484
Nc1ccc(C=C=CCF)cc1 + nitric acid, O[N+](=O)[O-] -> Nc1ccc(C=C=CCF)c([N+](=O)[O-])c1 + water, O	-1.188	-1.111
Nc1ccc(C=C=CCF)cc1 + chlorine, ClCl -> Nc1ccc(C=C=CCF)cc1Cl + hydrogen chloride, Cl	-1.327	-1.283
O=C(O)CC=C=CF + methane, C -> acetic acid, CC(=O)O + CC=C=CF	0.031	-0.072
O=C(O)CC=C=CF + hydrogen bromide, Br -> O=C(O)CC(Br)C=CF	-1.374	-0.880